Conformers (computed, gas phase, atoms numbered as in the SMILES, hydrogens last, ±0.4 kJ/mol)

N[C@@]12CCNC[C@@H]1OCNC[C@@H]2C(=O)O:

conformer: shape | ΔE (kJ/mol)
- 1: H16-N1-C2-C3 -168°; C11-C12-C13-O14 1°; C12-C13-O15-H32 10°; hydrogen bond N1-H···N5 2.19 Å; hydrogen bond O15-H···N1 1.76 Å | 0.00
- 2: H16-N1-C2-C3 58°; C11-C12-C13-O14 98°; C12-C13-O15-H32 1°; hydrogen bond O15-H···O8 1.71 Å | 13.08
- 3: H16-N1-C2-C3 -41°; C11-C12-C13-O14 157°; C12-C13-O15-H32 -179°; hydrogen bond N1-H···N5 2.23 Å; hydrogen bond N1-H···O14 2.19 Å | 13.60
- 4: H16-N1-C2-C3 -65°; C11-C12-C13-O14 99°; C12-C13-O15-H32 1°; hydrogen bond O15-H···O8 1.70 Å | 15.83

N[C@@]12CCNC[C@@H]1OCNC[C@H]2C(=O)O:

- 1: H16-N1-C2-C3 168°; C11-C12-C13-O14 27°; C12-C13-O15-H32 -179°; N1 on C2 axial; C12 on C2 equatorial; O8 on C7 axial | 0.00
- 2: H16-N1-C2-C3 -64°; C11-C12-C13-O14 27°; C12-C13-O15-H32 -177°; N1 on C2 axial; C12 on C2 equatorial; O8 on C7 axial | 2.07
- 3: H16-N1-C2-C3 43°; C11-C12-C13-O14 -174°; C12-C13-O15-H32 179°; N1 on C2 axial; C12 on C2 equatorial; O8 on C7 axial | 5.41
- 4: H16-N1-C2-C3 -174°; C11-C12-C13-O14 -87°; C12-C13-O15-H32 7°; hydrogen bond O15-H···N1 1.77 Å | 11.72
- 5: H16-N1-C2-C3 59°; C11-C12-C13-O14 75°; C12-C13-O15-H32 176°; hydrogen bond N1-H···O14 2.27 Å | 20.16

N[C@@]12CCNC[C@H]1OCNC[C@@H]2C(=O)O:

- 1: H16-N1-C2-C3 -171°; C11-C12-C13-O14 -24°; C12-C13-O15-H32 178°; N1 on C2 axial; C12 on C2 equatorial; O8 on C7 equatorial | 0.00
- 2: H16-N1-C2-C3 -161°; C11-C12-C13-O14 -3°; C12-C13-O15-H32 8°; N1 on C2 axial; C12 on C2 equatorial; O8 on C7 equatorial; hydrogen bond O15-H···N1 1.82 Å | 12.95
- 3: H16-N1-C2-C3 -36°; C11-C12-C13-O14 68°; C12-C13-O15-H32 177°; N1 on C2 axial; C12 on C2 equatorial; O8 on C7 equatorial; hydrogen bond N1-H···O8 2.19 Å | 15.76
- 4: H16-N1-C2-C3 -165°; C11-C12-C13-O14 1°; C12-C13-O15-H32 8°; hydrogen bond N1-H···N5 2.22 Å; hydrogen bond O15-H···N1 1.75 Å | 19.03